A relaxed molecule, calculated positions (Å). Atoms in the order of the SMILES, hydrogens last

atom x y z
C1 -0.496 -0.204 -2.950
C2 0.213 -0.832 -1.796
O3 0.204 -2.000 -1.511
O4 0.882 0.097 -1.060
C5 1.479 -0.404 0.147
N6 0.556 -0.466 1.229
C7 -0.006 -1.667 1.601
O8 -0.786 -1.796 2.516
C9 0.189 0.740 1.938
C10 -0.494 1.788 1.054
C11 -1.643 1.244 0.332
N12 -2.528 0.801 -0.265
H13 0.110 0.581 -3.395
H14 -0.740 -0.968 -3.680
H15 -1.416 0.242 -2.573
H16 1.889 -1.393 -0.038
H17 2.271 0.307 0.370
H18 0.339 -2.497 0.975
H19 -0.475 0.431 2.741
H20 1.079 1.194 2.377
H21 -0.827 2.618 1.676
H22 0.199 2.183 0.313

Bonds of each atom but hydrogen, with their lengths:
C1: C2 1.493, H13 1.087, H14 1.084, H15 1.090
C2: C1 1.493, O3 1.202, O4 1.361
O3: C2 1.202
O4: C2 1.361, C5 1.437
C5: O4 1.437, N6 1.424, H16 1.086, H17 1.087
N6: C5 1.424, C7 1.377, C9 1.446
C7: N6 1.377, O8 1.209, H18 1.095
O8: C7 1.209
C9: N6 1.446, C10 1.532, H19 1.087, H20 1.091
C10: C9 1.532, C11 1.462, H21 1.089, H22 1.089
C11: C10 1.462, N12 1.156
N12: C11 1.156

Double bonds: C2=O3, C7=O8
Triple bond: C11#N12

SMILES: CC(=O)OCN(C=O)CCC#N